Computed conformers of C=C[C@H]1O[C@@H]1C(F)F (gas phase, atoms numbered as in the SMILES, hydrogens last, ±0.4 kJ/mol):

{"conformer": "1", "shape": "C1-C2-C3-O4 2°; O4-C5-C6-F7 -172°", "relative_energy_kj_per_mol": 0.0}
{"conformer": "2", "shape": "C1-C2-C3-O4 142°; O4-C5-C6-F7 74°", "relative_energy_kj_per_mol": 1.6}
{"conformer": "3", "shape": "C1-C2-C3-O4 1°; O4-C5-C6-F7 -44°", "relative_energy_kj_per_mol": 3.8}
{"conformer": "4", "shape": "C1-C2-C3-O4 -149°; O4-C5-C6-F7 -173°", "relative_energy_kj_per_mol": 10.4}